**Geometry, calculated (gas phase, Å, at the energy minimum)**

C[C@@]12S[C@@H]([C@H](c3cncnn3)C(F)(F)F)N[C@H]1OS[C@@H]2C(N)=O, C11H12F3N5O2S2:

35
C[C@@]12S[C@@H]([C@H](c3cncnn3)C(F)(F)F)N[C@H]1OS[C@@H]2C(N)=O C11H12F3N5O2S2
O -2.41 1.84 0.58
C -0.35 0.87 1.15
N 0.61 4.10 1.48
H 2.13 -2.54 -0.57
C 0.40 -0.90 -2.15
N -1.18 0.67 -1.12
C 1.09 -2.81 -0.55
S -2.04 2.68 2.00
H -0.29 1.52 3.23
S 1.18 0.48 0.27
C 0.23 0.42 -1.38
C 1.75 -0.94 -2.85
F 1.94 -2.12 -3.45
N -1.16 -2.45 -1.25
F 1.82 0.01 -3.78
H -1.25 -1.10 0.95
C -0.58 -4.12 0.19
H -1.94 -0.11 2.23
C 0.82 2.94 2.15
C -1.02 -0.37 1.72
N 0.73 -3.84 0.19
H 1.36 4.77 1.47
H -0.91 -4.96 0.79
H -0.32 4.40 1.28
H -1.67 -0.19 -0.92
F 2.78 -0.75 -2.01
C -0.35 1.97 2.24
C -1.16 1.53 0.02
H -0.65 2.46 -0.27
H -0.34 -0.84 2.43
O 1.89 2.62 2.63
N -1.53 -3.48 -0.48
C 0.13 -2.11 -1.30
H 0.63 1.23 -1.97
H -0.34 -0.89 -2.95

Rotational constants (GHz): 0.367, 0.169, 0.145

C[C@@]12SCC[C@@]1(O)[C@@H](C(=O)OC[N+](=O)[O-])C[C@@H]2C(F)F, C11H15F2NO5S:

35
C[C@@]12SCC[C@@]1(O)[C@@H](C(=O)OC[N+](=O)[O-])C[C@@H]2C(F)F C11H15F2NO5S
C 1.51 1.65 -0.41
C -0.39 0.23 -1.26
H -0.53 -0.26 -2.23
H -0.38 2.40 -1.22
H 0.95 1.48 2.30
H -4.25 -0.04 -0.48
O 1.56 -0.96 -1.52
C 0.33 -1.84 0.35
H 1.29 -2.22 2.28
H 2.17 -2.91 0.92
C -3.67 -0.90 -0.18
C 2.84 1.76 -1.12
H -4.15 -1.84 -0.46
C 0.38 0.83 1.64
H 0.68 1.71 -2.43
C -1.77 0.33 -0.67
H 0.16 -2.70 -0.31
F 3.83 1.89 -0.21
F 2.84 2.90 -1.87
N -3.69 -0.88 1.33
O -2.63 -0.87 1.93
O -4.80 -0.88 1.83
C 1.58 -2.06 1.24
O -2.38 -0.90 -0.68
H 2.39 -1.17 -1.07
O -2.33 1.31 -0.29
H -0.49 1.38 1.29
H 0.03 -0.02 2.22
H 1.45 2.55 0.20
C 0.32 1.59 -1.41
C 0.64 -0.61 -0.49
H 3.08 0.93 -1.78
C 1.29 0.41 0.47
H -0.55 -1.70 0.96
S 2.67 -0.57 1.14

Rotational constants (GHz): 0.602, 0.207, 0.182

C[C@@]12SCC[C@]1(O)[C@@H](C(=O)OC[N+](=O)[O-])C[C@@H]2C(F)F, C11H15F2NO5S:

35
C[C@@]12SCC[C@]1(O)[C@@H](C(=O)OC[N+](=O)[O-])C[C@@H]2C(F)F C11H15F2NO5S
H -0.29 -0.31 1.77
C -3.27 1.97 1.04
H -4.11 1.28 0.97
H -1.35 -2.30 -0.11
H -3.39 2.69 1.84
C -0.57 -0.44 0.73
O -2.89 -0.40 0.02
C 2.33 -0.24 -1.74
H 1.71 2.07 -0.12
F 0.63 -4.27 -0.86
H 0.27 -1.88 -1.75
F 2.41 -3.29 -1.66
H 1.70 -0.19 -2.63
C -0.42 -1.91 0.30
H 1.47 0.70 2.59
H 2.78 0.74 -1.58
H 1.98 -3.36 0.28
C -1.96 0.09 0.57
C 0.42 0.39 -0.15
C 0.69 -1.94 -0.75
O -4.34 3.40 -0.40
H -0.79 1.54 -1.16
C 1.48 -3.22 -0.67
O -2.05 1.33 1.19
C 2.01 0.87 1.65
C 1.11 1.51 0.60
H 0.39 2.19 1.05
N -3.32 2.78 -0.24
S 2.55 -0.74 0.98
O -2.36 2.76 -0.99
H 2.88 1.48 1.87
O -0.19 0.81 -1.35
H -0.16 -2.52 1.16
H 3.13 -0.95 -1.91
C 1.50 -0.65 -0.54

Rotational constants (GHz): 0.597, 0.193, 0.173

C[C@@]12SCC[C@]1(S(C)(=O)=O)C[C@@H]2S(=O)(=O)c1ccnnc1, C12H16N2O4S3:

37
C[C@@]12SCC[C@]1(S(C)(=O)=O)C[C@@H]2S(=O)(=O)c1ccnnc1 C12H16N2O4S3
C -3.28 1.45 3.21
S -1.41 -1.15 -0.95
H 0.64 1.19 1.18
C 3.43 0.53 -2.62
O -0.16 -2.14 1.87
C 0.95 -1.43 -2.11
H -1.13 1.71 3.35
H 3.98 0.18 -1.75
C -0.97 1.52 -0.85
H 2.65 0.12 0.37
N -4.31 0.67 2.88
C -0.27 0.20 -0.56
S -0.09 -0.76 2.22
H -0.33 2.36 -0.61
H -1.26 1.57 -1.90
H -1.88 1.58 -0.24
H 3.27 -0.26 -3.34
H -2.72 -1.93 1.74
H 0.60 -1.13 -3.10
O 2.11 2.21 -1.14
C 0.48 0.18 0.82
H 0.28 -2.81 -0.56
H 1.89 -1.96 -2.21
O 0.71 -0.33 3.33
C -1.94 1.07 3.05
C -2.84 -0.95 2.16
H 3.94 1.37 -3.07
H -0.53 -3.03 -2.12
H 1.86 -1.48 0.38
C -0.11 -2.30 -1.44
O 1.09 1.45 -3.28
C 1.73 -0.42 0.16
H -3.54 2.41 3.64
N -4.09 -0.53 2.37
C -1.73 -0.17 2.48
C 1.11 -0.19 -1.24
S 1.86 1.17 -2.10

Rotational constants (GHz): 0.495, 0.172, 0.171

C[C@@]12SCC[C@]1(S(C)(=O)=O)C[C@H]2S(=O)(=O)c1ccnnc1, C12H16N2O4S3:

37
C[C@@]12SCC[C@]1(S(C)(=O)=O)C[C@H]2S(=O)(=O)c1ccnnc1 C12H16N2O4S3
S 0.52 0.97 -1.72
O 1.86 1.25 -2.16
H 1.81 3.73 2.02
C -0.91 0.89 0.67
C 2.08 -0.75 0.36
C -2.37 -2.08 -0.25
C 0.42 1.35 0.02
H -1.54 0.34 -0.02
H -0.18 3.14 -2.35
C -0.29 -3.22 -0.33
N -2.75 -2.58 -1.42
H 1.69 3.05 -0.31
H -0.59 1.86 -3.53
H 1.50 -1.37 -0.32
H 2.47 -1.37 1.17
H -1.49 1.69 1.13
H 2.91 -0.31 -0.19
H 0.36 2.81 2.43
H 0.01 3.49 0.09
H -0.15 0.36 2.68
C 0.83 2.79 0.31
H -1.56 2.02 -2.05
C -0.57 2.13 -2.48
N -1.93 -3.39 -2.08
C 1.23 0.36 0.95
H 0.67 -3.51 0.08
O -1.93 -1.53 2.62
C 1.23 2.85 1.77
H -3.10 -1.46 0.26
O -0.04 -0.34 -1.92
O 0.39 -2.44 2.42
C -1.13 -2.35 0.32
H -0.16 -4.39 -2.14
C -0.75 -3.71 -1.55
C -0.13 0.00 1.65
S 2.28 1.39 2.01
S -0.70 -1.67 1.90

Rotational constants (GHz): 0.375, 0.247, 0.186

C[C@@]12SCOCC[C@@]1(CCO)CCN2CO, C11H21NO3S:

37
C[C@@]12SCOCC[C@@]1(CCO)CCN2CO C11H21NO3S
C 0.36 -0.72 1.73
N 0.29 1.44 0.72
O 0.29 3.66 1.46
H 2.60 -0.08 0.40
C 0.61 0.45 -0.33
C -2.47 0.03 1.06
C 2.12 0.28 -0.51
H -1.55 1.63 0.61
H -1.92 -1.88 0.36
C -1.62 -0.85 0.14
H -0.24 1.15 2.73
H 0.09 -2.96 0.25
H 0.92 3.05 -0.42
C 0.12 -2.42 -1.79
H -0.63 3.71 1.20
S -0.08 1.11 -1.90
H -1.93 -0.64 -0.88
H 2.34 -0.40 -1.33
H -1.32 -0.73 -2.86
H -0.11 -0.02 -3.95
C -0.29 -0.38 -2.94
H 1.32 -1.23 1.87
C 0.47 -2.13 -0.35
O -2.49 1.40 0.71
O 0.60 -1.44 -2.71
H -0.36 -1.21 2.39
C 0.50 0.78 2.02
C 0.93 2.73 0.62
H 2.56 1.24 -0.77
H 0.59 -3.35 -2.10
H -3.50 -0.32 0.98
H 1.97 2.71 0.97
H -2.18 -0.10 2.11
H 1.49 1.01 2.42
H -0.96 -2.53 -1.92
C -0.08 -0.83 0.25
H 1.56 -2.15 -0.24

Rotational constants (GHz): 0.698, 0.432, 0.395